## Effects of one substituent (calculated, gas phase, 298.15 K, ±2 kJ/mol)

### Bond dissociation enthalpy

substituent,molecule,product,bond dissociation enthalpy (kJ/mol)
aminomethyl,NCCC(N)CF,NCCC(N)[CH]F + [H],419.4
ethynyl,C#CCC(N)CF,C#CCC(N)[CH]F + [H],419.5
hydroxy,NC(CO)CF,NC([CH]F)CO + [H],420.6
H,CC(N)CF,CC(N)[CH]F + [H],421.0
methoxy,COCC(N)CF,COCC(N)[CH]F + [H],422.7

substituent,molecule,product,bond dissociation enthalpy (kJ/mol)
H,C=C=CCC=O,C=C=C[CH]C=O + [H],335.5
propargyl,C#CCC=C=CCC=O,C#CCC=C=C[CH]C=O + [H],336.6
4-methylphenyl,Cc1ccc(C=C=CCC=O)cc1,Cc1ccc(C=C=C[CH]C=O)cc1 + [H],337.0
methoxymethyl,COCC=C=CCC=O,COCC=C=C[CH]C=O + [H],337.8
cyanomethyl,N#CCC=C=CCC=O,N#CCC=C=C[CH]C=O + [H],339.7

### Loss of hydrogen from the alcohol

substituent,molecule,product,reaction enthalpy (kJ/mol)
isopropyl,C=CCC(O)CC(C)C,C=CCC(=O)CC(C)C + [H][H],57.4
benzyl,C=CCC(O)CCc1ccccc1,C=CCC(=O)CCc1ccccc1 + [H][H],64.9
cyclopropyl,C=CCC(O)CC1CC1,C=CCC(=O)CC1CC1 + [H][H],65.2
vinyl,C=CCC(O)CC=C,C=CCC(=O)CC=C + [H][H],68.7
fluoro,C=CCC(O)CF,C=CCC(=O)CF + [H][H],74.8